Isomers (calculated, gas phase, 298.15 K)

**C9H20N4O2 (±0.2 kcal/mol)**

| isomer | ΔH relative to the lowest isomer listed (kcal/mol) |
| --- | --- |
| CC(=O)N[C@H]1CNCC[C@@]1(C)[C@@H](N)NO | 0.0 |
| CC(=O)N[C@H]1CNCC[C@@]1(C)[C@H](N)NO | 2.8 |
| CC(=O)N[C@H]1CNCC[C@]1(C)[C@H](N)NO | 2.9 |
| CC(=O)N[C@H]1CNCC[C@]1(C)[C@@H](N)NO | 3.9 |

**C6H13NO (±0.18 kcal/mol)**

| isomer | ΔH relative to the lowest isomer listed (kcal/mol) |
| --- | --- |
| NC[C@H]1C[C@@H]1CCO | 0.0 |
| NC[C@H]1C[C@H]1CCO | 2.3 |

**C8H10O2 (±0.5 kcal/mol)**

| isomer | ΔH relative to the lowest isomer listed (kcal/mol) |
| --- | --- |
| C#C[C@H]1CC[C@H](C(=O)O)C1 | 0.0 |
| C#CCCC(=O)/C=C(/C)O | 13.4 |
| CC#C/C=C/C(=O)OCC | 15.2 |
| C=C/C=C(\C=C)C(=O)CO | 16.7 |
| O=C(O)C#CCC1CCC1 | 22.5 |
| C#C[C@H]1CC[C@@H]1OC(C)=O | 23.6 |
| C=CCC=C=COC(C)=O | 25.9 |
| C#C[C@H]1CCC[C@H](C=O)O1 | 29.8 |

**C7H15NO2S (±0.2 kcal/mol)**

| isomer | ΔH relative to the lowest isomer listed (kcal/mol) |
| --- | --- |
| C[C@H]1CCC[C@@H](S(C)(=O)=O)N1 | 0.0 |
| C[C@H]1CCC[C@H](S(C)(=O)=O)N1 | 1.6 |

**C13H18N6O3S (±0.3 kcal/mol)**

| isomer | ΔH relative to the lowest isomer listed (kcal/mol) |
| --- | --- |
| CN(c1ccc[nH]1)[C@]12CCC[C@@]1(S(=O)(=O)c1nnon1)CNC2 | 0.0 |
| CN(c1ccc[nH]1)[C@]12CCC[C@]1(S(=O)(=O)c1nnon1)CNC2 | 19.4 |

**C10H17BN6O2Si (±0.3 kcal/mol)**

| isomer | ΔH relative to the lowest isomer listed (kcal/mol) |
| --- | --- |
| C[Si](C)(C)[C@H](c1cn[nH]n1)[C@H](B(O)O)c1cncnn1 | 0.0 |
| C[Si](C)(C)[C@H](c1cn[nH]n1)[C@@H](B(O)O)c1cncnn1 | 4.7 |

**C15H23NO4S (±0.3 kcal/mol)**

| isomer | ΔH relative to the lowest isomer listed (kcal/mol) |
| --- | --- |
| COC(=O)C1(OC(=O)N2[C@H]3CCCCS[C@H]32)CCCCC1 | 0.0 |
| COC(=O)C1(OC(=O)N2[C@H]3CCCCS[C@@H]32)CCCCC1 | 12.2 |

**C9H12O3 (±0.2 kcal/mol)**

| isomer | ΔH relative to the lowest isomer listed (kcal/mol) |
| --- | --- |
| O=C(/C=C\C1CC1)OC[C@H]1CO1 | 0.0 |
| O=C(/C=C/C1CC1)OC[C@H]1CO1 | 0.3 |